## Conformers, calculated (isolated molecules, atoms numbered as in the SMILES, hydrogens last, ±0.1 kcal/mol)

### O=[N+]([O-])[C@@H]1Oc2ccccc2C[C@@H]1/C=C\c1cnsn1

conformer	shape	ΔE (kcal/mol)
1	O1-N2-C4-O5 24°; C12-C13-C14-C15 149°; C14-C15-C16-C17 -167°	0.00
2	O1-N2-C4-O5 22°; C12-C13-C14-C15 88°; C14-C15-C16-C17 168°	2.67
3	O1-N2-C4-O5 -155°; C12-C13-C14-C15 132°; C14-C15-C16-C17 32°	2.91

### O=[N+]([O-])[C@@H]1Oc2ccccc2C[C@H]1/C=C\c1cnsn1

conformer	shape	ΔE (kcal/mol)
1	O1-N2-C4-O5 13°; C12-C13-C14-C15 -154°; C14-C15-C16-C17 165°	0.00
2	O1-N2-C4-O5 17°; C12-C13-C14-C15 -87°; C14-C15-C16-C17 -172°	0.49
3	O1-N2-C4-O5 18°; C12-C13-C14-C15 -88°; C14-C15-C16-C17 -168°	0.49
4	O1-N2-C4-O5 -137°; C12-C13-C14-C15 -94°; C14-C15-C16-C17 -161°	3.04